Bond lengths and angles, computed (isolated molecules, atoms numbered as in the SMILES, hydrogens last)

**c1ccc(CO[C@@H]2CC[C@@H]3CC[C@@H]4CN[C@@H]4[C@H]32)nc1**

bond,length (Å)
C1:C2,1.389
C2:C3,1.387
C3:C4,1.393
C4-C5,1.511
C5-O6,1.411
O6-C7,1.421
C7-C8,1.549
C8-C9,1.546
C9-C10,1.529
C10-C11,1.518
C11-C12,1.532
C12-C13,1.522
C13-C14,1.541
C14-N15,1.487
N15-C16,1.486
C16-C17,1.517
C4:N18,1.336
N18:C19,1.335
C19:C1,1.389
C17-C7,1.515
C17-C10,1.522
C16-C13,1.549
C1-H20,1.080
C2-H21,1.081
C3-H22,1.080
C5-H23,1.093
C5-H24,1.090
C7-H25,1.097
C8-H26,1.089
C8-H27,1.089
C9-H28,1.089
C9-H29,1.092
C10-H30,1.098
C11-H31,1.095
C11-H32,1.092
C12-H33,1.092
C12-H34,1.093
C13-H35,1.089
C14-H36,1.089
C14-H37,1.095
N15-H38,1.014
C16-H39,1.093
C17-H40,1.099
C19-H41,1.083

angle,value (degrees)
C2-C1-C19,118.3
C1-C2-C3,118.8
C2-C3-C4,118.6
C3-C4-C5,121.5
C3-C4-N18,123.1
C5-C4-N18,115.4
C4-C5-O6,113.1
C5-O6-C7,112.6
O6-C7-C8,114.2
O6-C7-C17,109.0
C8-C7-C17,105.0
C7-C8-C9,105.7
C8-C9-C10,104.7
C9-C10-C11,117.7

**c1ccc(CO[C@@H]2CC[C@H]3CC[C@@H]4CN[C@@H]4[C@H]32)nc1**

bond,length (Å)
C1:C2,1.388
C2:C3,1.389
C3:C4,1.391
C4-C5,1.502
C5-O6,1.407
O6-C7,1.418
C7-C8,1.544
C8-C9,1.538
C9-C10,1.530
C10-C11,1.527
C11-C12,1.524
C12-C13,1.526
C13-C14,1.540
C14-N15,1.483
N15-C16,1.483
C16-C17,1.511
C4:N18,1.337
N18:C19,1.334
C19:C1,1.390
C17-C7,1.531
C17-C10,1.532
C16-C13,1.549
C1-H20,1.080
C2-H21,1.081
C3-H22,1.078
C5-H23,1.095
C5-H24,1.097
C7-H25,1.098
C8-H26,1.090
C8-H27,1.089
C9-H28,1.090
C9-H29,1.091
C10-H30,1.091
C11-H31,1.096
C11-H32,1.092
C12-H33,1.093
C12-H34,1.091
C13-H35,1.089
C14-H36,1.090
C14-H37,1.094
N15-H38,1.012
C16-H39,1.098
C17-H40,1.095
C19-H41,1.082

angle,value (degrees)
C2-C1-C19,118.2
C1-C2-C3,118.9
C2-C3-C4,118.4
C3-C4-C5,122.1
C3-C4-N18,123.2
C5-C4-N18,114.7
C4-C5-O6,110.0
C5-O6-C7,112.6
O6-C7-C8,114.1
O6-C7-C17,108.0
C8-C7-C17,106.2
C7-C8-C9,105.5
C8-C9-C10,104.7
C9-C10-C11,112.9

**c1ccc(CO[C@@H]2CC[C@H]3CC[C@@H]4CN[C@H]4[C@@H]32)nc1**

bond,length (Å)
C1:C2,1.390
C2:C3,1.386
C3:C4,1.394
C4-C5,1.505
C5-O6,1.416
O6-C7,1.427
C7-C8,1.543
C8-C9,1.542
C9-C10,1.523
C10-C11,1.529
C11-C12,1.545
C12-C13,1.509
C13-C14,1.539
C14-N15,1.500
N15-C16,1.484
C16-C17,1.506
C4:N18,1.336
N18:C19,1.337
C19:C1,1.387
C17-C7,1.532
C17-C10,1.543
C16-C13,1.523
C1-H20,1.080
C2-H21,1.081
C3-H22,1.080
C5-H23,1.095
C5-H24,1.090
C7-H25,1.093
C8-H26,1.088
C8-H27,1.089
C9-H28,1.089
C9-H29,1.093
C10-H30,1.098
C11-H31,1.095
C11-H32,1.092
C12-H33,1.093
C12-H34,1.091
C13-H35,1.094
C14-H36,1.095
C14-H37,1.088
N15-H38,1.016
C16-H39,1.100
C17-H40,1.097
C19-H41,1.082

angle,value (degrees)
C2-C1-C19,118.3
C1-C2-C3,118.8
C2-C3-C4,118.6
C3-C4-C5,121.2
C3-C4-N18,123.0
C5-C4-N18,115.8
C4-C5-O6,110.8
C5-O6-C7,113.0
O6-C7-C8,107.7
O6-C7-C17,112.3
C8-C7-C17,104.4
C7-C8-C9,106.9
C8-C9-C10,103.5
C9-C10-C11,117.6